Calculated bond lengths and angles (gas phase, atoms numbered as in the SMILES, hydrogens last):

**COC(=O)c1cnc([Si](C)(C)CNN)cn1**

bond: length (Å)
- C1-O2: 1.433
- O2-C3: 1.329
- C3=O4: 1.208
- C3-C5: 1.496
- C5:C6: 1.395
- C6:N7: 1.330
- N7:C8: 1.351
- C8-Si9: 1.887
- Si9-C10: 1.863
- Si9-C11: 1.862
- Si9-C12: 1.881
- C12-N13: 1.461
- N13-N14: 1.429
- C8:C15: 1.398
- C15:N16: 1.333
- N16:C5: 1.331

angle: value (degrees)
- C1-O2-C3: 114.1
- O2-C3-O4: 124.5
- O2-C3-C5: 112.9
- O4-C3-C5: 122.6
- C3-C5-C6: 118.3
- C3-C5-N16: 119.5
- C6-C5-N16: 122.2
- C5-C6-N7: 121.9
- C6-N7-C8: 117.0
- N7-C8-Si9: 115.6
- N7-C8-C15: 119.9
- Si9-C8-C15: 124.6
- C8-Si9-C10: 108.2
- C8-Si9-C11: 109.6

**COC(=O)c1cncc(F)c1CO**

bond: length (Å)
- C1-O2: 1.435
- O2-C3: 1.334
- C3=O4: 1.212
- C3-C5: 1.487
- C5:C6: 1.396
- C6:N7: 1.333
- N7:C8: 1.331
- C8:C9: 1.386
- C9-F10: 1.340
- C9:C11: 1.385
- C11-C12: 1.512
- C12-O13: 1.410
- C11:C5: 1.405

angle: value (degrees)
- C1-O2-C3: 114.6
- O2-C3-O4: 122.7
- O2-C3-C5: 112.3
- O4-C3-C5: 125.0
- C3-C5-C6: 119.4
- C3-C5-C11: 121.0
- C6-C5-C11: 119.6
- C5-C6-N7: 123.9
- C6-N7-C8: 117.0
- N7-C8-C9: 122.3
- C8-C9-F10: 117.8
- C8-C9-C11: 122.3
- F10-C9-C11: 119.8
- C9-C11-C12: 120.4

**COC(=O)c1cncc(N)c1S(N)(=O)=O**

bond: length (Å)
- C1-O2: 1.436
- O2-C3: 1.329
- C3=O4: 1.209
- C3-C5: 1.492
- C5:C6: 1.383
- C6:N7: 1.341
- N7:C8: 1.316
- C8:C9: 1.415
- C9-N10: 1.368
- C9:C11: 1.399
- C11-S12: 1.769
- S12-N13: 1.628
- S12=O14: 1.426
- S12=O15: 1.433
- C11:C5: 1.405

angle: value (degrees)
- C1-O2-C3: 114.4
- O2-C3-O4: 123.9
- O2-C3-C5: 111.9
- O4-C3-C5: 124.1
- C3-C5-C6: 117.9
- C3-C5-C11: 122.4
- C6-C5-C11: 119.4
- C5-C6-N7: 122.7
- C6-N7-C8: 117.7
- N7-C8-C9: 125.2
- C8-C9-N10: 118.5
- C8-C9-C11: 116.3
- N10-C9-C11: 125.2
- C9-C11-S12: 121.9

**COC(=O)c1cncc2c1C[C@H](S(=O)(=O)[C@H]1CCCN1)NCS2**

bond: length (Å)
- C1-O2: 1.433
- O2-C3: 1.337
- C3=O4: 1.205
- C3-C5: 1.492
- C5:C6: 1.396
- C6:N7: 1.332
- N7:C8: 1.332
- C8:C9: 1.394
- C9:C10: 1.404
- C10-C11: 1.503
- C11-C12: 1.549
- C12-S13: 1.798
- S13=O14: 1.443
- S13=O15: 1.436
- S13-C16: 1.798
- C16-C17: 1.548
- C17-C18: 1.534
- C18-C19: 1.527
- C19-N20: 1.471
- C12-N21: 1.449
- N21-C22: 1.433
- C22-S23: 1.864
- C10:C5: 1.399
- N20-C16: 1.457
- S23-C9: 1.764

angle: value (degrees)
- C1-O2-C3: 113.9
- O2-C3-O4: 123.7
- O2-C3-C5: 111.2
- O4-C3-C5: 125.1
- C3-C5-C6: 118.8
- C3-C5-C10: 122.0
- C6-C5-C10: 119.1
- C5-C6-N7: 124.3
- C6-N7-C8: 116.7
- N7-C8-C9: 123.7
- C8-C9-C10: 119.6
- C8-C9-S23: 119.9
- C10-C9-S23: 120.5
- C9-C10-C11: 118.9

**COC(=O)c1cncc2c1C[C@H](S(=O)(=O)[C@@H]1CCCN1)NCS2**

bond: length (Å)
- C1-O2: 1.435
- O2-C3: 1.337
- C3=O4: 1.208
- C3-C5: 1.487
- C5:C6: 1.395
- C6:N7: 1.332
- N7:C8: 1.332
- C8:C9: 1.397
- C9:C10: 1.401
- C10-C11: 1.499
- C11-C12: 1.531
- C12-S13: 1.808
- S13=O14: 1.443
- S13=O15: 1.438
- S13-C16: 1.824
- C16-C17: 1.526
- C17-C18: 1.535
- C18-C19: 1.539
- C19-N20: 1.473
- C12-N21: 1.453
- N21-C22: 1.435
- C22-S23: 1.875
- C10:C5: 1.400
- N20-C16: 1.431
- S23-C9: 1.758

angle: value (degrees)
- C1-O2-C3: 114.3
- O2-C3-O4: 123.6
- O2-C3-C5: 112.2
- O4-C3-C5: 124.2
- C3-C5-C6: 119.4
- C3-C5-C10: 121.1
- C6-C5-C10: 119.4
- C5-C6-N7: 123.8
- C6-N7-C8: 116.9
- N7-C8-C9: 124.0
- C8-C9-C10: 119.1
- C8-C9-S23: 118.6
- C10-C9-S23: 122.2
- C9-C10-C11: 119.3